Tautomers (computed, gas phase, 298.15 K, ±1.7 kJ/mol)

tautomer A: tautomer B; ΔH (A to B) (kJ/mol); ΔG (A to B) (kJ/mol); B at equilibrium (%)
COC=C(N)CCCO: COCC(=N)CCCO; -13; -9; 98
COCC(N)=CCCO: COCC(=N)CCCO; -10; -8; 96
COC=C(N)COC(F)(F)F: COCC(=N)COC(F)(F)F; -10; -11; 99
COCC(N)=COC(F)(F)F: COCC(=N)COC(F)(F)F; 0; -1; 61
COC=C(C)N: COCC(C)=N; -7; -7; 95
C=C(N)COC: COCC(C)=N; -14; -17; >99
COCC=C(N)c1cccs1: COCCC(=N)c1cccs1; -9; -10; 98